**Computed isomers (gas phase, 298.15 K)**

C10H12N2O3 (±0.2 kcal/mol)

{"isomer": "O=[N+]([O-])N[C@H]1C[C@@H](c2ccccc2)CO1", "relative_enthalpy_kcal_per_mol": 0.0}
{"isomer": "O=[N+]([O-])N[C@H]1C[C@H](c2ccccc2)CO1", "relative_enthalpy_kcal_per_mol": 0.5}

C11H16O3S (±0.2 kcal/mol)

{"isomer": "CO[C@](O)(Cc1ccccc1)C[S@@](C)=O", "relative_enthalpy_kcal_per_mol": 0.0}
{"isomer": "CO[C@](O)(Cc1ccccc1)C[S@](C)=O", "relative_enthalpy_kcal_per_mol": 0.6}

C9H12 (±0.19 kcal/mol)

{"isomer": "C=CC(=C)/C=C\\C1CC1", "relative_enthalpy_kcal_per_mol": 0.0}
{"isomer": "C=CC(=C)/C=C/C1CC1", "relative_enthalpy_kcal_per_mol": 0.3}

C2H7BrOSi (±0.2 kcal/mol)

{"isomer": "C[SiH2]OCBr", "relative_enthalpy_kcal_per_mol": 0.0}
{"isomer": "OC[C@H]([SiH3])Br", "relative_enthalpy_kcal_per_mol": 32.8}
{"isomer": "O[C@H]([SiH3])CBr", "relative_enthalpy_kcal_per_mol": 35.0}

C11H12O2S (±0.6 kcal/mol)

{"isomer": "CC(=O)OC(=S)CCc1ccccc1", "relative_enthalpy_kcal_per_mol": 0.0}
{"isomer": "Cc1ccc(C(=C=O)C[S@](C)=O)cc1", "relative_enthalpy_kcal_per_mol": 31.3}
{"isomer": "Cc1ccc(CC(=C=O)[S@](C)=O)cc1", "relative_enthalpy_kcal_per_mol": 32.8}
{"isomer": "CS(=O)(=O)C#CCCc1ccccc1", "relative_enthalpy_kcal_per_mol": 49.2}
{"isomer": "COc1ccc(C#CC[S@](C)=O)cc1", "relative_enthalpy_kcal_per_mol": 60.6}
{"isomer": "COc1ccc(CC#C[S@](C)=O)cc1", "relative_enthalpy_kcal_per_mol": 71.5}

C9H9NO (±0.2 kcal/mol)

{"isomer": "C=C[C@H](C#N)O/C=C/C#CC", "relative_enthalpy_kcal_per_mol": 0.0}
{"isomer": "C=C[C@H](C#N)O/C=C\\C#CC", "relative_enthalpy_kcal_per_mol": 0.5}